Conformers (calculated, gas phase, atoms numbered as in the SMILES, hydrogens last, ±0.4 kJ/mol):

N#Cc1ccc(CNC(=O)[C@H](N)C2CC2)cc1:

{"conformer": "1", "shape": "C5-C6-C7-N8 -114°; C6-C7-N8-C9 -91°; C7-N8-C9-O10 -5°; N8-C9-C11-N12 24°; C9-C11-N12-H24 77°", "relative_energy_kj_per_mol": 0.0}
{"conformer": "2", "shape": "C5-C6-C7-N8 -115°; C6-C7-N8-C9 -93°; C7-N8-C9-O10 -3°; N8-C9-C11-N12 16°; C9-C11-N12-H24 86°", "relative_energy_kj_per_mol": 3.8}
{"conformer": "3", "shape": "C5-C6-C7-N8 -102°; C6-C7-N8-C9 -87°; C7-N8-C9-O10 -11°; N8-C9-C11-N12 18°; C9-C11-N12-H24 -173°", "relative_energy_kj_per_mol": 6.1}
{"conformer": "4", "shape": "C5-C6-C7-N8 73°; C6-C7-N8-C9 -90°; C7-N8-C9-O10 -1°; N8-C9-C11-N12 -20°; C9-C11-N12-H24 -82°", "relative_energy_kj_per_mol": 6.7}
{"conformer": "5", "shape": "C5-C6-C7-N8 -77°; C6-C7-N8-C9 87°; C7-N8-C9-O10 4°; N8-C9-C11-N12 -10°; C9-C11-N12-H24 -84°", "relative_energy_kj_per_mol": 7.3}

CC(C)c1ccc2nc(CO)[nH]c2c1:

{"conformer": "1", "shape": "C1-C2-C4-C5 115°; N8-C9-C10-O11 -2°; C9-C10-O11-H26 2°; hydrogen bond O11-H···N8 2.07 Å", "relative_energy_kj_per_mol": 0.0}
{"conformer": "2", "shape": "C1-C2-C4-C5 126°; N8-C9-C10-O11 -147°; C9-C10-O11-H26 72°", "relative_energy_kj_per_mol": 0.9}
{"conformer": "3", "shape": "C1-C2-C4-C5 -62°; N8-C9-C10-O11 -180°; C9-C10-O11-H26 -180°", "relative_energy_kj_per_mol": 1.0}
{"conformer": "4", "shape": "C1-C2-C4-C5 117°; N8-C9-C10-O11 180°; C9-C10-O11-H26 179°", "relative_energy_kj_per_mol": 1.8}
{"conformer": "5", "shape": "C1-C2-C4-C5 -62°; N8-C9-C10-O11 -67°; C9-C10-O11-H26 50°", "relative_energy_kj_per_mol": 4.5}

NC(=O)/C=C\c1cccc(-c2ccccc2)c1:

{"conformer": "1", "shape": "H18-N1-C2-O3 -168°; N1-C2-C4-C5 -55°; C4-C5-C6-C7 140°; C9-C10-C11-C12 34°", "relative_energy_kj_per_mol": 0.0}
{"conformer": "2", "shape": "H18-N1-C2-O3 -168°; N1-C2-C4-C5 -49°; C4-C5-C6-C7 -42°; C9-C10-C11-C12 -38°", "relative_energy_kj_per_mol": 1.8}
{"conformer": "3", "shape": "H18-N1-C2-O3 -168°; N1-C2-C4-C5 -49°; C4-C5-C6-C7 -42°; C9-C10-C11-C12 39°", "relative_energy_kj_per_mol": 1.8}

C=CCCCCN(C)C:

{"conformer": "1", "shape": "C1-C2-C3-C4 122°; C2-C3-C4-C5 -60°; C3-C4-C5-C6 -58°; C4-C5-C6-N7 -52°; C5-C6-N7-C8 172°", "relative_energy_kj_per_mol": 0.0}
{"conformer": "2", "shape": "C1-C2-C3-C4 -118°; C2-C3-C4-C5 -172°; C3-C4-C5-C6 -58°; C4-C5-C6-N7 -52°; C5-C6-N7-C8 -65°", "relative_energy_kj_per_mol": 1.5}
{"conformer": "3", "shape": "C1-C2-C3-C4 119°; C2-C3-C4-C5 178°; C3-C4-C5-C6 -177°; C4-C5-C6-N7 -56°; C5-C6-N7-C8 -66°", "relative_energy_kj_per_mol": 1.8}
{"conformer": "4", "shape": "C1-C2-C3-C4 -118°; C2-C3-C4-C5 -180°; C3-C4-C5-C6 179°; C4-C5-C6-N7 -174°; C5-C6-N7-C8 171°", "relative_energy_kj_per_mol": 2.7}
{"conformer": "5", "shape": "C1-C2-C3-C4 -113°; C2-C3-C4-C5 -58°; C3-C4-C5-C6 -56°; C4-C5-C6-N7 -51°; C5-C6-N7-C8 -66°", "relative_energy_kj_per_mol": 3.0}

COC(=O)C/C=C/c1cccc(OC)c1:

{"conformer": "1", "shape": "C1-O2-C3-O4 1°; O2-C3-C5-C6 -162°; C3-C5-C6-C7 131°; C6-C7-C8-C9 -166°; C11-C12-O13-C14 -179°", "relative_energy_kj_per_mol": 0.0}
{"conformer": "2", "shape": "C1-O2-C3-O4 1°; O2-C3-C5-C6 -160°; C3-C5-C6-C7 131°; C6-C7-C8-C9 10°; C11-C12-O13-C14 -1°", "relative_energy_kj_per_mol": 1.2}
{"conformer": "3", "shape": "C1-O2-C3-O4 1°; O2-C3-C5-C6 54°; C3-C5-C6-C7 119°; C6-C7-C8-C9 -167°; C11-C12-O13-C14 -179°", "relative_energy_kj_per_mol": 2.0}
{"conformer": "4", "shape": "C1-O2-C3-O4 1°; O2-C3-C5-C6 -162°; C3-C5-C6-C7 130°; C6-C7-C8-C9 -166°; C11-C12-O13-C14 1°", "relative_energy_kj_per_mol": 2.1}

COC(=O)C/C=C\c1cccc(OC)c1:

{"conformer": "1", "shape": "C1-O2-C3-O4 -1°; O2-C3-C5-C6 -77°; C3-C5-C6-C7 -104°; C6-C7-C8-C9 -142°; C11-C12-O13-C14 179°", "relative_energy_kj_per_mol": 0.0}
{"conformer": "2", "shape": "C1-O2-C3-O4 -2°; O2-C3-C5-C6 -80°; C3-C5-C6-C7 -106°; C6-C7-C8-C9 40°; C11-C12-O13-C14 179°", "relative_energy_kj_per_mol": 6.2}
{"conformer": "3", "shape": "C1-O2-C3-O4 2°; O2-C3-C5-C6 79°; C3-C5-C6-C7 106°; C6-C7-C8-C9 -40°; C11-C12-O13-C14 0°", "relative_energy_kj_per_mol": 6.4}
{"conformer": "4", "shape": "C1-O2-C3-O4 -2°; O2-C3-C5-C6 -79°; C3-C5-C6-C7 -106°; C6-C7-C8-C9 -141°; C11-C12-O13-C14 0°", "relative_energy_kj_per_mol": 7.7}
{"conformer": "5", "shape": "C1-O2-C3-O4 0°; O2-C3-C5-C6 -169°; C3-C5-C6-C7 146°; C6-C7-C8-C9 -143°; C11-C12-O13-C14 179°", "relative_energy_kj_per_mol": 8.0}